Computed enthalpies of isomers (isolated molecules, 298.15 K):

C9H13N3O3 (±0.7 kcal/mol):

isomer: enthalpy above the lowest of these (kcal/mol)
COc1c(C(N)=O)nnc(O)c1C(C)C: 0.0
CO[C@@H]1CCC[C@H]1C(=O)Oc1nc[nH]n1: 3.0
C[C@@H](CC=O)[C@@H](N)CC(=O)c1nnco1: 18.8
COC(=O)c1nnccc1[C@@H](O)N(C)C: 22.9
Cc1cc(/C=N/O[C@@H](C)C/C=N/O)no1: 92.9
C#CC1(N(/C=N/O)C[N+](=O)[O-])CCCC1: 132.0

C5H9NO2 (±0.18 kcal/mol):

COC/N=C/C=C\O: 0.0
COC/N=C/C=C/O: 7.1
COC/N=C\C=C/O: 9.7
COC/N=C\C=C\O: 10.2

C11H18O (±0.2 kcal/mol):

C=C(C)[C@H]1CC[C@H]([C@@H]2CO2)CC1: 0.0
C=C(C)[C@H]1CC[C@@H]([C@@H]2CO2)CC1: 1.6

C10H13NO3S (±0.7 kcal/mol):

CS(=O)(=O)CNC(=O)Cc1ccccc1: 0.0
O=CCNS(=O)(=O)CCc1ccccc1: 17.4
COc1ccc(N2C[C@@H]2S(C)(=O)=O)cc1: 54.1